**Electron affinities of radicals (calculated, gas phase, 298.15 K, ±0.5 kcal/mol)**

radical: anion; electron affinity (kcal/mol)
CSCC=N[CH]S(C)(=O)=O: CSCC=N[CH-]S(C)(=O)=O; 51.5
CSCN=CC[O]: CSCN=CC[O-]; 51.7
CSCN=CCC[O]: CSCN=CCC[O-]; 54.7
[CH2]S(=O)(=O)CN=CCSC: [CH2-]S(=O)(=O)CN=CCSC; 56.8
[CH2]S(=O)(=O)CC=NCSC: [CH2-]S(=O)(=O)CC=NCSC; 57.5
CSCN=C[CH]S(C)(=O)=O: CSCN=C[CH-]S(C)(=O)=O; 65.6